## Proton affinities of O=C(O)N1CC(S)CC1=O, calculated (gas phase, 298.15 K, machine-learned potential, ±0.5 kcal/mol)

ion formed	atom	proton affinity (kcal/mol)
O=C(O)N1CC(S)CC1=[OH+]	O	204.8
O=C1CC(S)CN1C(O)=[OH+]	O	202.8
O=C(O)N1CC([SH2+])CC1=O	S	176.9